Deprotonation enthalpies, computed (gas phase, 298.15 K, from a machine-learned potential, ±0.02 eV):

**CC(=O)OCC1CO1**

| ion formed | atom | deprotonation enthalpy (eV) |
| --- | --- | --- |
| [CH2-]C(=O)OCC1CO1 | C | 15.917 |

**CN(CN)c1nnns1**

| ion formed | atom | deprotonation enthalpy (eV) |
| --- | --- | --- |
| CN(C[NH-])c1nnns1 | N | 15.617 |

**CCC(S)CC(=O)O**

| ion formed | atom | deprotonation enthalpy (eV) |
| --- | --- | --- |
| CCC(S)CC(=O)[O-] | O | 14.632 |
| CCC([S-])CC(=O)O | S | 15.052 |
| CCC(S)[CH-]C(=O)O | C | 15.576 |

**C#CCN(C)C(=O)CF**

| ion formed | atom | deprotonation enthalpy (eV) |
| --- | --- | --- |
| [C-]#CCN(C)C(=O)CF | C | 15.890 |
| C#CCN(C)C(=O)[CH-]F | C | 16.045 |